Isomers, calculated (isolated molecules, 298.15 K)

**C4H5F4N (±0.8 kJ/mol)**

isomer: ΔH relative to the lowest isomer listed (kJ/mol)
C/N=C(/F)CC(F)(F)F: 11.4
C/N=C(\F)CC(F)(F)F: 0.0

**C5H6F3NOS (±2 kJ/mol)**

CS[C@H]1NC(=O)[C@@H]1C(F)(F)F: 64.4
O=C1C[C@H](C(F)(F)F)CN1S: 19.1
O=C1C[C@H](S)CN1C(F)(F)F: 0.0